**Computed enthalpies of homolysis of CC(C)(C)c1ccc(NS(=O)(=O)c2cc(O)ncn2)c(S)c1 (isolated molecules, 298.15 K, some bonds left out, from a machine-learned potential, ±3 kJ/mol)**

| bond | radicals formed | enthalpy of homolysis (kJ/mol) |
| --- | --- | --- |
| N-S | CC(C)(C)c1ccc([NH])c(S)c1 + O=[S](=O)c1cc(O)ncn1 | 261 |
| S-H | CC(C)(C)c1ccc(NS(=O)(=O)c2cc(O)ncn2)c([S])c1 + hydrogen atom, [H] | 332 |
| C-S | CC(C)(C)c1ccc(N[S](=O)=O)c(S)c1 + Oc1c[c]ncn1 | 334 |
| N-H | CC(C)(C)c1ccc([N]S(=O)(=O)c2cc(O)ncn2)c(S)c1 + hydrogen atom, [H] | 378 |
| C-S | CC(C)(C)c1c[c]c(NS(=O)(=O)c2cc(O)ncn2)cc1 + sulfanyl radical, [SH] | 382 |
| C-C | tert-butyl radical, C[C](C)C + O=S(=O)(Nc1cc[c]cc1S)c1cc(O)ncn1 | 417 |
| C-H | [CH2]C(C)(C)c1ccc(NS(=O)(=O)c2cc(O)ncn2)c(S)c1 + hydrogen atom, [H] | 428 |
| O-H | CC(C)(C)c1ccc(NS(=O)(=O)c2cc([O])ncn2)c(S)c1 + hydrogen atom, [H] | 445 |
| C-H | CC(C)(C)c1ccc(NS(=O)(=O)c2cc(O)n[c]n2)c(S)c1 + hydrogen atom, [H] | 460 |
| C-N | CC(C)(C)c1cc[c]c(S)c1 + [NH]S(=O)(=O)c1cc(O)ncn1 | 461 |
| C-H | CC(C)(C)c1[c]cc(NS(=O)(=O)c2cc(O)ncn2)c(S)c1 + hydrogen atom, [H] | 468 |
| C-H | CC(C)(C)c1[c]c(S)c(NS(=O)(=O)c2cc(O)ncn2)cc1 + hydrogen atom, [H] | 469 |
| C-H | CC(C)(C)c1c[c]c(NS(=O)(=O)c2cc(O)ncn2)c(S)c1 + hydrogen atom, [H] | 479 |
| C-O | CC(C)(C)c1ccc(NS(=O)(=O)c2c[c]ncn2)c(S)c1 + hydroxyl radical, [OH] | 490 |
| C-H | CC(C)(C)c1ccc(NS(=O)(=O)c2[c]c(O)ncn2)c(S)c1 + hydrogen atom, [H] | 495 |